Conformers, calculated (gas phase, atoms numbered as in the SMILES, hydrogens last, machine-learned potential, ±0.1 kcal/mol)

CC(=O)N[C@@H]1O[C@@H](N)C[C@H](F)O1

conformer	shape	energy above the lowest (kcal/mol)
1	C1-C2-N4-C5 172°; C2-N4-C5-O6 -94°; O6-C7-N8-H19 -57°	0.00
2	C1-C2-N4-C5 179°; C2-N4-C5-O6 -101°; O6-C7-N8-H19 63°	0.03
3	C1-C2-N4-C5 -177°; C2-N4-C5-O6 -128°; O6-C7-N8-H19 69°; N4 on C5 equatorial; N8 on C7 axial; F11 on C10 equatorial	1.58
4	C1-C2-N4-C5 -175°; C2-N4-C5-O6 -124°; O6-C7-N8-H19 -63°; N4 on C5 equatorial; N8 on C7 axial; F11 on C10 equatorial	1.89
5	C1-C2-N4-C5 13°; C2-N4-C5-O6 -163°; O6-C7-N8-H19 -66°; N4 on C5 equatorial; N8 on C7 axial; F11 on C10 equatorial	3.36

CC(=O)N[C@@H]1O[C@H](N)C[C@@H](F)O1

conformer	shape	energy above the lowest (kcal/mol)
1	C1-C2-N4-C5 15°; C2-N4-C5-O6 -163°; O6-C7-N8-H19 -59°; N4 on C5 equatorial; N8 on C7 equatorial; F11 on C10 axial	0.00
2	C1-C2-N4-C5 -11°; C2-N4-C5-O6 61°; O6-C7-N8-H19 -60°; N4 on C5 equatorial; N8 on C7 equatorial; F11 on C10 axial	1.53
3	C1-C2-N4-C5 175°; C2-N4-C5-O6 -110°; O6-C7-N8-H19 71°; N4 on C5 equatorial; N8 on C7 equatorial; F11 on C10 axial	2.67
4	C1-C2-N4-C5 -180°; C2-N4-C5-O6 61°; O6-C7-N8-H19 -58°; N4 on C5 equatorial; N8 on C7 equatorial; F11 on C10 axial	3.68
5	C1-C2-N4-C5 14°; C2-N4-C5-O6 -163°; O6-C7-N8-H19 73°; N4 on C5 equatorial; N8 on C7 equatorial; F11 on C10 axial	3.92